Computed positions (bohr) and forces (hartree/bohr, ±0.00018), one bond to hydrogen stretched or pressed. Atoms in the order of the SMILES, hydrogens last

molecule,bond,relaxed length (bohr),length (bohr),"force on H, away from its neighbour (hartree/bohr)",energy above the relaxed shape (hartree)
O=[N+]([O-])C/C(Br)=N\O,O8–H11,1.815,1.672,0.0992,0.0065
CO/C=C\c1ccc(C)cc1,C3–H15,2.048,2.460,-0.0792,0.0200

O=[N+]([O-])C/C(Br)=N\O

atom x y z Fx Fy Fz
O1 1.653 -4.461 -0.482 0.0000 -0.0001 0.0000
N2 0.017 -2.848 -0.359 0.0006 0.0002 0.0006
O3 -2.001 -2.869 -1.456 -0.0007 -0.0001 -0.0005
C4 0.557 -0.681 1.405 0.0006 -0.0001 -0.0001
C5 -1.073 1.546 0.829 -0.0005 0.0005 0.0001
Br6 -3.773 2.272 2.993 0.0002 0.0000 -0.0002
N7 -0.756 3.028 -1.039 0.0005 -0.0012 0.0006
O8 1.290 2.219 -2.495 -0.0025 -0.0654 0.0733
H9 0.226 -1.408 3.294 -0.0001 0.0001 0.0000
H10 2.542 -0.234 1.145 -0.0003 0.0000 0.0001
H11 1.317 3.341 -3.734 0.0022 0.0662 -0.0738

CO/C=C\c1ccc(C)cc1

atom x y z Fx Fy Fz
C1 -3.133 7.104 -2.143 0.0007 0.0017 -0.0009
O2 -2.249 4.754 -1.205 -0.0071 -0.0010 -0.0001
C3 -4.079 2.972 -0.992 -0.0640 0.0246 -0.0122
C4 -3.642 0.553 -0.391 -0.0049 0.0002 -0.0005
C5 -1.247 -0.721 0.118 0.0012 0.0004 0.0000
C6 1.101 0.499 0.176 0.0002 0.0001 -0.0002
C7 3.298 -0.853 0.670 -0.0002 0.0001 -0.0001
C8 3.251 -3.447 1.121 -0.0005 0.0001 0.0000
C9 5.626 -4.887 1.703 0.0008 0.0000 -0.0001
C10 0.913 -4.665 1.059 0.0000 0.0005 0.0001
C11 -1.288 -3.330 0.574 0.0001 0.0005 -0.0001
H12 -1.541 8.395 -2.101 0.0001 -0.0003 0.0000
H13 -3.811 6.909 -4.081 0.0001 -0.0002 0.0006
H14 -4.647 7.844 -0.954 0.0002 -0.0005 0.0000
H15 -6.374 3.760 -1.394 0.0739 -0.0254 0.0131
H16 -5.319 -0.612 -0.279 0.0001 0.0000 0.0000
H17 1.202 2.505 -0.171 0.0001 -0.0003 0.0002
H18 5.090 0.134 0.702 -0.0002 -0.0001 -0.0001
H19 5.779 -5.269 3.722 0.0000 0.0000 0.0001
H20 7.295 -3.825 1.138 -0.0003 -0.0001 0.0000
H21 5.654 -6.698 0.726 0.0000 -0.0001 0.0000
H22 0.818 -6.681 1.395 0.0000 -0.0001 0.0000
H23 -3.079 -4.315 0.537 -0.0003 -0.0002 0.0000